# Conformers (computed, gas phase, atoms numbered as in the SMILES, hydrogens last, ±0.4 kJ/mol)

## O=C(Nc1cn(C(=O)c2c[nH]nn2)nn1)c1nnon1

{"conformer": "1", "shape": "O1-C2-N3-C4 0°; C2-N3-C4-C5 0°; C5-N6-C7-O8 180°; N6-C7-C9-C10 180°; O1-C2-C16-N17 180°", "delta_e_kj_per_mol": 0.0}
{"conformer": "2", "shape": "O1-C2-N3-C4 0°; C2-N3-C4-C5 0°; C5-N6-C7-O8 0°; N6-C7-C9-C10 179°; O1-C2-C16-N17 -180°", "delta_e_kj_per_mol": 3.7}
{"conformer": "3", "shape": "O1-C2-N3-C4 -1°; C2-N3-C4-C5 6°; C5-N6-C7-O8 152°; N6-C7-C9-C10 -27°; O1-C2-C16-N17 -179°", "delta_e_kj_per_mol": 17.1}
{"conformer": "4", "shape": "O1-C2-N3-C4 1°; C2-N3-C4-C5 -7°; C5-N6-C7-O8 -152°; N6-C7-C9-C10 27°; O1-C2-C16-N17 -1°", "delta_e_kj_per_mol": 18.2}
{"conformer": "5", "shape": "O1-C2-N3-C4 163°; C2-N3-C4-C5 139°; C5-N6-C7-O8 4°; N6-C7-C9-C10 5°; O1-C2-C16-N17 143°", "delta_e_kj_per_mol": 20.0}

## Cc1ccccc1C(=O)c1cccnc1

{"conformer": "1", "shape": "C6-C7-C8-O9 137°; C7-C8-C10-C11 157°", "delta_e_kj_per_mol": 0.0}
{"conformer": "2", "shape": "C6-C7-C8-O9 138°; C7-C8-C10-C11 -27°", "delta_e_kj_per_mol": 1.9}
{"conformer": "3", "shape": "C6-C7-C8-O9 -51°; C7-C8-C10-C11 164°", "delta_e_kj_per_mol": 3.5}
{"conformer": "4", "shape": "C6-C7-C8-O9 -54°; C7-C8-C10-C11 -19°", "delta_e_kj_per_mol": 5.9}

## O=P(O)(O)O/C=C/OC(F)(F)F

{"conformer": "1", "shape": "O1-P2-O3-H13 -24°; O1-P2-O4-H14 -33°; O1-P2-O5-C6 -41°; P2-O5-C6-C7 -146°; C6-C7-O8-C9 144°", "delta_e_kj_per_mol": 0.0}
{"conformer": "2", "shape": "O1-P2-O3-H13 20°; O1-P2-O4-H14 23°; O1-P2-O5-C6 56°; P2-O5-C6-C7 -47°; C6-C7-O8-C9 -145°", "delta_e_kj_per_mol": 0.6}
{"conformer": "3", "shape": "O1-P2-O3-H13 46°; O1-P2-O4-H14 26°; O1-P2-O5-C6 -178°; P2-O5-C6-C7 180°; C6-C7-O8-C9 138°", "delta_e_kj_per_mol": 5.4}
{"conformer": "4", "shape": "O1-P2-O3-H13 24°; O1-P2-O4-H14 41°; O1-P2-O5-C6 180°; P2-O5-C6-C7 154°; C6-C7-O8-C9 -138°", "delta_e_kj_per_mol": 5.7}
{"conformer": "5", "shape": "O1-P2-O3-H13 -28°; O1-P2-O4-H14 25°; O1-P2-O5-C6 -179°; P2-O5-C6-C7 -157°; C6-C7-O8-C9 138°", "delta_e_kj_per_mol": 5.9}

## O=P(O)(O)O/C=C\OC(F)(F)F

{"conformer": "1", "shape": "O1-P2-O3-H13 25°; O1-P2-O4-H14 37°; O1-P2-O5-C6 37°; P2-O5-C6-C7 161°; C6-C7-O8-C9 -170°", "delta_e_kj_per_mol": 0.0}
{"conformer": "2", "shape": "O1-P2-O3-H13 17°; O1-P2-O4-H14 -57°; O1-P2-O5-C6 33°; P2-O5-C6-C7 42°; C6-C7-O8-C9 -149°", "delta_e_kj_per_mol": 1.9}
{"conformer": "3", "shape": "O1-P2-O3-H13 44°; O1-P2-O4-H14 -179°; O1-P2-O5-C6 28°; P2-O5-C6-C7 164°; C6-C7-O8-C9 -175°", "delta_e_kj_per_mol": 2.8}
{"conformer": "4", "shape": "O1-P2-O3-H13 33°; O1-P2-O4-H14 30°; O1-P2-O5-C6 -179°; P2-O5-C6-C7 172°; C6-C7-O8-C9 -162°", "delta_e_kj_per_mol": 6.4}

## CC(=O)[C@@H]1CC[C@H]1B(O)O

{"conformer": "1", "shape": "C1-C2-C4-C5 -39°; C6-C7-B8-O9 -18°; C7-B8-O9-H20 -180°; C7-B8-O10-H21 0°; hydrogen bond O10-H···O3 1.98 Å", "delta_e_kj_per_mol": 0.0}
{"conformer": "2", "shape": "C1-C2-C4-C5 -39°; C6-C7-B8-O9 -18°; C7-B8-O9-H20 -1°; C7-B8-O10-H21 1°; hydrogen bond O10-H···O3 2.01 Å", "delta_e_kj_per_mol": 10.4}

## CC(=O)[C@@](O)(C#N)CP(C)C

{"conformer": "1", "shape": "C1-C2-C4-O5 173°; C2-C4-O5-H15 13°; C2-C4-C8-P9 56°; C4-C8-P9-C10 89°; hydrogen bond O5-H···O3 1.95 Å", "delta_e_kj_per_mol": 0.0}
{"conformer": "2", "shape": "C1-C2-C4-O5 179°; C2-C4-O5-H15 6°; C2-C4-C8-P9 176°; C4-C8-P9-C10 173°; hydrogen bond O5-H···O3 1.93 Å", "delta_e_kj_per_mol": 5.5}
{"conformer": "3", "shape": "C1-C2-C4-O5 -169°; C2-C4-O5-H15 -4°; C2-C4-C8-P9 174°; C4-C8-P9-C10 172°; hydrogen bond O5-H···O3 1.94 Å", "delta_e_kj_per_mol": 6.7}
{"conformer": "4", "shape": "C1-C2-C4-O5 -44°; C2-C4-O5-H15 -168°; C2-C4-C8-P9 174°; C4-C8-P9-C10 -161°", "delta_e_kj_per_mol": 9.1}